# Deprotonation enthalpies, computed (isolated molecules, 298.15 K, from a machine-learned potential, ±1.9 kJ/mol)

## CCCC=NCC(=O)O

| ion formed | atom | deprotonation enthalpy (kJ/mol) |
| --- | --- | --- |
| CCCC=NCC(=O)[O-] | O | 1428 |
| CCCC=N[CH-]C(=O)O | C | 1471 |

## COC(=N)CCCO

| ion formed | atom | deprotonation enthalpy (kJ/mol) |
| --- | --- | --- |
| COC(=N)CCC[O-] | O | 1524 |

## C1CC2CCC2N1

| ion formed | atom | deprotonation enthalpy (kJ/mol) |
| --- | --- | --- |
| C1CC2CCC2[N-]1 | N | 1626 |

## O=Cc1ncn[nH]1

| ion formed | atom | deprotonation enthalpy (kJ/mol) |
| --- | --- | --- |
| O=Cc1ncn[n-]1 | N | 1391 |